Enthalpies of isomers, calculated (isolated molecules, 298.15 K, machine-learned potential, ±0.3 kcal/mol)

**C5H7FO**

isomer          ΔH relative to the lowest isomer listed (kcal/mol)
O/C=C(/F)C1CC1  2.8
O/C=C(\F)C1CC1  0.0

**C11H20N6O**

isomer                                            ΔH relative to the lowest isomer listed (kcal/mol)
CO[C@@]12C[C@@H](CNc3nn[nH]n3)C[C@H]1CC[C@H]2N    8.7
CO[C@@]12C[C@H](CNc3nn[nH]n3)C[C@@H]1CC[C@H]2N    1.1
CO[C@@]12C[C@@H](CNc3nn[nH]n3)C[C@@H]1CC[C@H]2N   0.1
CO[C@@]12C[C@@H](CNc3nn[nH]n3)C[C@@H]1CC[C@@H]2N  0.0

**C10H19ClF3NO4S2Si**

isomer                                                          ΔH relative to the lowest isomer listed (kcal/mol)
C[Si](C)(COC(F)(F)F)[C@@H](O)C[C@@H]1CC[C@@](Cl)(S(N)(=O)=O)S1  1.4
C[Si](C)(COC(F)(F)F)[C@@H](O)C[C@H]1CC[C@](Cl)(S(N)(=O)=O)S1    1.0
C[Si](C)(COC(F)(F)F)[C@@H](O)C[C@H]1CC[C@@](Cl)(S(N)(=O)=O)S1   0.5
C[Si](C)(COC(F)(F)F)[C@@H](O)C[C@@H]1CC[C@](Cl)(S(N)(=O)=O)S1   0.0